## Bonds broken and formed (calculated, gas phase, 298.15 K, bond dissociation enthalpies in kJ/mol, ±2 kJ/mol)

COc1nc(C=O)c[nH]1 + CCl → C + COc1nc(C=O)c(Cl)[nH]1: ΔH -2 kJ/mol
  broken: H-C in COc1nc(C=O)c[nH]1 510, C-Cl in CCl 350
  formed: H-C in C 438, C-Cl in COc1nc(C=O)c(Cl)[nH]1 424

O=CCC(=O)CC(=O)O + OO → O=CCC(=O)CC(=O)OO + O: ΔH -15 kJ/mol
  broken: O-H in O=CCC(=O)CC(=O)O 465, O-O in OO 210
  formed: O-O in O=CCC(=O)CC(=O)OO 194, H-O in O 496

C=Cc1cnccc1CO + ClCl → OCc1ccncc1Cl + C=CCl: ΔH -78 kJ/mol
  broken: C-C in C=Cc1cnccc1CO 483, Cl-Cl in ClCl 242
  formed: C-Cl in OCc1ccncc1Cl 407, C-Cl in C=CCl 396

COC(=O)CC(C(C)=O)C(=O)O + N → NC(=O)O + COC(=O)CCC(C)=O: ΔH -27 kJ/mol
  broken: C-C in COC(=O)CC(C(C)=O)C(=O)O 351, N-H in N 449
  formed: C-N in NC(=O)O 435, C-H in COC(=O)CCC(C)=O 392